Relaxed molecules, calculated positions (Å). Atoms in no particular order

26
C9H12O5
O -1.104 0.379 0.795
H -2.266 2.554 -2.169
C -0.901 1.016 -1.516
H -2.766 1.743 -0.696
H 4.344 -1.171 -0.452
C 0.319 -2.526 0.735
C -0.509 0.301 -0.248
O 0.479 -3.235 1.959
O 0.583 -0.456 -0.446
H 2.873 -0.361 -1.233
H -1.328 0.272 -2.190
C 1.049 -1.207 0.685
C -0.819 -2.724 1.627
O -0.113 3.336 -0.181
C -1.901 2.118 -1.238
H -1.730 4.789 0.482
C 3.284 -0.960 -0.434
H -1.553 -3.482 1.390
H 0.410 -3.134 -0.159
H -1.154 -1.892 2.231
H 2.948 -2.026 1.345
O -2.207 4.116 -0.020
H -0.001 1.403 -1.987
C 2.522 -1.425 0.551
C -1.284 3.225 -0.429
H 0.826 -0.654 1.599

Bonds of each atom but hydrogen, with their lengths:
O1: C7 1.203
C3: C7 1.508, H11 1.091, C15 1.514, H23 1.087
C6: O8 1.424, C12 1.508, C13 1.459, H19 1.085
C7: O1 1.203, C3 1.508, O9 1.343
O8: C6 1.424, C13 1.434
O9: C7 1.343, C12 1.435
C12: C6 1.508, O9 1.435, C24 1.495, H26 1.091
C13: C6 1.459, O8 1.434, H18 1.081, H20 1.081
O14: C25 1.202
C15: H2 1.091, C3 1.514, H4 1.087, C25 1.504
C17: H5 1.081, H10 1.080, C24 1.329
O22: H16 0.966, C25 1.347
C24: C12 1.495, C17 1.329, H21 1.083
C25: O14 1.202, C15 1.504, O22 1.347

Double bonds: O1=C7, O14=C25, C17=C24

SMILES: C=C[C@@H](OC(=O)CCC(=O)O)[C@@H]1CO1

Atoms in the order of the SMILES: C17, C24, C12, O9, C7, O1, C3, C15, C25, O14, O22, C6, C13, O8

22
C6H15N
H -0.741 1.929 -1.739
H 2.001 0.671 1.399
H 0.431 -2.547 0.066
C 1.305 -0.154 1.239
H -1.761 -0.438 -0.324
H 1.302 -0.138 -1.410
C 0.141 0.293 0.357
C -0.898 -0.829 0.221
H -1.263 -1.070 1.222
H 0.159 2.328 1.113
H -0.109 -1.925 -1.489
H 0.949 -0.486 2.216
N -0.206 1.129 -2.046
H -0.899 1.234 2.006
H 1.436 1.509 -0.843
H -0.869 0.397 -2.263
H 1.863 -0.973 0.786
C 0.723 0.697 -1.009
C -0.538 1.494 1.011
C -0.415 -2.105 -0.459
H -1.396 1.833 0.429
H -1.212 -2.848 -0.480

Bonds of each atom but hydrogen, with their lengths:
C4: H2 1.091, C7 1.527, H12 1.092, H17 1.090
C7: C4 1.527, C8 1.535, C18 1.539, C19 1.527
C8: H5 1.093, C7 1.535, H9 1.092, C20 1.524
N13: H1 1.010, H16 1.011, C18 1.458
C18: H6 1.092, C7 1.539, N13 1.458, H15 1.093
C19: C7 1.527, H10 1.092, H14 1.090, H21 1.091
C20: H3 1.089, C8 1.524, H11 1.089, H22 1.090

SMILES: CCC(C)(C)CN

Atoms in the order of the SMILES: C20, C8, C7, C19, C4, C18, N13

29
C11H16NP
P 1.202 -0.010 -1.916
C 1.780 0.303 -3.633
H -0.363 0.341 3.723
C -0.647 -0.034 2.748
H -1.668 -1.326 -0.737
H 0.181 2.244 -2.277
C -1.383 -0.969 0.242
C 2.495 0.917 -0.993
C -0.706 0.837 1.666
C -1.087 1.332 -0.740
H -0.468 1.886 1.807
H -1.578 -2.878 1.187
C -1.068 0.379 0.402
C -1.328 -1.834 1.327
H 0.019 -2.967 3.671
C -0.869 -2.340 3.751
H -2.002 1.540 -2.555
H 1.984 1.359 -3.814
N -1.481 0.830 -2.056
C -0.955 -1.385 2.594
H 2.636 1.927 -1.382
H 2.209 0.974 0.057
H -1.414 2.332 -0.479
H 3.440 0.379 -1.059
H -1.735 -3.000 3.779
C -0.089 1.279 -1.852
H -0.817 -1.806 4.698
H 1.020 -0.040 -4.335
H 2.690 -0.268 -3.818

Bonds of each atom but hydrogen, with their lengths:
P1: C2 1.839, C8 1.839, C26 1.825
C2: P1 1.839, H18 1.091, H28 1.090, H29 1.090
C4: H3 1.083, C9 1.390, C20 1.394
C7: H5 1.080, C13 1.394, C14 1.389
C8: P1 1.839, H21 1.091, H22 1.090, H24 1.089
C9: C4 1.390, H11 1.085, C13 1.392
C10: C13 1.488, N19 1.463, H23 1.084, C26 1.495
C13: C7 1.394, C9 1.392, C10 1.488
C14: C7 1.389, H12 1.083, C20 1.395
C16: H15 1.090, C20 1.503, H25 1.089, H27 1.088
N19: C10 1.463, H17 1.012, C26 1.477
C20: C4 1.394, C14 1.395, C16 1.503
C26: P1 1.825, H6 1.088, C10 1.495, N19 1.477

Aromatic bonds: C4:C9, C4:C20, C7:C13, C7:C14, C9:C13, C14:C20

SMILES: Cc1ccc([C@@H]2N[C@@H]2P(C)C)cc1

Atoms in the order of the SMILES: C16, C20, C14, C7, C13, C10, N19, C26, P1, C2, C8, C9, C4

27
C11H11NO3S
C 0.039 2.496 -0.486
O 0.796 -1.602 -1.996
H -3.127 0.641 0.736
N -0.414 4.329 1.088
C -0.306 1.269 -1.037
C 0.468 -2.267 -1.044
H 1.743 -3.934 -1.204
C -1.446 0.593 -0.602
H 3.156 -2.004 -0.348
O 0.603 4.873 0.682
C -1.804 -0.742 -1.183
H 3.555 -2.142 2.055
H 2.086 -3.248 2.245
H 0.814 -3.906 0.310
H -1.432 -0.848 -2.199
O -1.154 4.786 1.946
C 2.728 -2.666 1.599
C -0.771 3.031 0.502
C 2.512 -2.600 0.287
H 0.313 0.827 -1.806
C -2.241 1.161 0.395
H 0.915 3.037 -0.810
C 1.373 -3.296 -0.399
C -1.911 2.385 0.956
H -2.880 -0.901 -1.174
H -2.515 2.843 1.723
S -1.099 -2.119 -0.234

Bonds of each atom but hydrogen, with their lengths:
C1: C5 1.389, C18 1.385, H22 1.079
O2: C6 1.207
N4: O10 1.223, O16 1.222, C18 1.468
C5: C1 1.389, C8 1.395, H20 1.082
C6: O2 1.207, C23 1.515, S27 1.770
C8: C5 1.395, C11 1.499, C21 1.396
O10: N4 1.223
C11: C8 1.499, H15 1.087, H25 1.088, S27 1.815
O16: N4 1.222
C17: H12 1.080, H13 1.081, C19 1.331
C18: C1 1.385, N4 1.468, C24 1.387
C19: H9 1.083, C17 1.331, C23 1.501
C21: H3 1.082, C8 1.396, C24 1.386
C23: C6 1.515, H7 1.092, H14 1.090, C19 1.501
C24: C18 1.387, C21 1.386, H26 1.078
S27: C6 1.770, C11 1.815

Double bonds: O2=C6, N4=O16, C17=C19
Aromatic bonds: C1:C5, C1:C18, C5:C8, C8:C21, C18:C24, C21:C24

SMILES: C=CCC(=O)SCc1ccc([N+](=O)[O-])cc1

Atoms in the order of the SMILES: C17, C19, C23, C6, O2, S27, C11, C8, C21, C24, C18, N4, O16, O10, C1, C5

19
C7H9NO2
N 2.483 0.148 1.521
H 0.731 -1.126 0.272
H -0.693 0.033 1.987
C 1.617 0.787 0.694
H 2.363 -0.814 1.770
C -0.794 0.238 0.922
H 3.199 0.688 1.972
H -2.883 -1.263 -1.458
H -1.055 -0.567 -2.921
O -2.860 -0.945 1.121
C 0.278 0.216 -1.338
C 0.488 -0.067 0.145
H 1.132 -0.141 -1.916
C -1.969 -0.554 0.392
H 0.241 1.299 -1.484
C -0.979 -0.415 -1.851
H -1.026 1.301 0.806
O 1.720 1.969 0.428
C -1.995 -0.790 -1.062

Bonds of each atom but hydrogen, with their lengths:
N1: C4 1.357, H5 1.001, H7 1.004
C4: N1 1.357, C12 1.518, O18 1.216
C6: H3 1.089, C12 1.530, C14 1.513, H17 1.094
O10: C14 1.216
C11: C12 1.524, H13 1.091, H15 1.093, C16 1.497
C12: H2 1.094, C4 1.518, C6 1.530, C11 1.524
C14: C6 1.513, O10 1.216, C19 1.473
C16: H9 1.083, C11 1.497, C19 1.340
O18: C4 1.216
C19: H8 1.081, C14 1.473, C16 1.340

Double bonds: C4=O18, O10=C14, C16=C19

SMILES: NC(=O)[C@@H]1CC=CC(=O)C1

Atoms in the order of the SMILES: N1, C4, O18, C12, C11, C16, C19, C14, O10, C6

32
C7H18N2O3SSi
H 2.837 -2.353 -0.418
H -0.344 0.367 -2.173
O 3.662 -1.184 -2.828
C -0.594 -1.079 -0.778
H 0.437 -1.194 2.121
Si -1.004 0.673 1.361
H -2.910 0.270 -1.748
O 2.607 0.843 -1.840
H -0.139 2.623 0.121
C 2.868 -1.271 -0.352
C -2.442 1.596 2.121
H 1.099 -0.956 -3.600
H -2.119 2.098 3.035
C -0.335 -0.571 2.572
H 1.051 -2.248 -2.370
O -0.220 -2.135 -0.287
H -2.843 2.365 1.459
H -1.125 -1.237 2.921
C -1.696 -0.248 -0.168
N -0.021 -0.543 -1.888
H 1.118 1.409 0.259
H 0.712 2.416 1.650
H -3.254 0.918 2.386
H 3.840 -0.927 -0.002
S 2.685 -0.586 -1.966
H -2.429 -0.969 0.212
H 0.088 -0.064 3.441
H -2.732 1.466 -0.665
N -2.243 0.714 -1.131
C 0.294 1.881 0.794
C 1.082 -1.172 -2.534
H 2.073 -0.903 0.290

Bonds of each atom but hydrogen, with their lengths:
O3: S25 1.434
C4: O16 1.223, C19 1.509, N20 1.359
Si6: C11 1.870, C14 1.861, C19 1.914, C30 1.862
O8: S25 1.437
C10: H1 1.084, H24 1.089, S25 1.763, H32 1.086
C11: Si6 1.870, H13 1.092, H17 1.091, H23 1.091
C14: H5 1.090, Si6 1.861, H18 1.091, H27 1.091
O16: C4 1.223
C19: C4 1.509, Si6 1.914, H26 1.096, N29 1.467
N20: H2 1.007, C4 1.359, C31 1.425
S25: O3 1.434, O8 1.437, C10 1.763, C31 1.799
N29: H7 1.011, C19 1.467, H28 1.011
C30: Si6 1.862, H9 1.091, H21 1.090, H22 1.093
C31: H12 1.088, H15 1.089, N20 1.425, S25 1.799

Double bonds: O3=S25, C4=O16, O8=S25

SMILES: C[Si](C)(C)[C@@H](N)C(=O)NCS(C)(=O)=O

Atoms in the order of the SMILES: C14, Si6, C30, C11, C19, N29, C4, O16, N20, C31, S25, C10, O8, O3

30
C12H15NO2
C 1.611 -1.300 -0.332
C 0.877 1.379 0.715
H -3.263 3.652 -0.749
C 1.061 -3.602 -0.842
C -0.777 3.194 0.251
C 1.982 -2.559 -0.789
H -1.707 4.603 1.537
H -0.260 2.464 2.200
H -2.520 3.062 1.427
H -2.469 5.047 -0.721
O -0.577 3.142 -0.943
H 1.682 1.042 1.371
C -0.144 0.270 0.579
O -1.309 0.468 0.876
N -2.955 4.387 -0.126
H 2.348 -0.511 -0.304
H 1.095 -5.099 -2.377
C 0.228 2.644 1.243
H 2.534 -5.080 -1.362
C -0.249 -3.355 -0.422
C 0.302 -1.061 0.083
H 1.317 1.568 -0.266
H -1.639 -1.907 0.355
H 1.021 -5.748 -0.745
H -0.976 -4.157 -0.452
C -0.627 -2.103 0.031
C 1.454 -4.957 -1.357
H 0.986 3.415 1.397
H 3.001 -2.733 -1.110
C -2.025 3.831 0.830

Bonds of each atom but hydrogen, with their lengths:
C1: C6 1.390, H16 1.080, C21 1.394
C2: H12 1.092, C13 1.514, C18 1.517, H22 1.092
C4: C6 1.392, C20 1.398, C27 1.502
C5: O11 1.212, C18 1.515, C30 1.516
C6: C1 1.390, C4 1.392, H29 1.082
O11: C5 1.212
C13: C2 1.514, O14 1.218, C21 1.489
O14: C13 1.218
N15: H3 1.012, H10 1.013, C30 1.445
C18: C2 1.517, C5 1.515, H8 1.089, H28 1.092
C20: C4 1.398, H25 1.083, C26 1.384
C21: C1 1.394, C13 1.489, C26 1.397
C26: C20 1.384, C21 1.397, H23 1.081
C27: C4 1.502, H17 1.091, H19 1.087, H24 1.090
C30: C5 1.516, H7 1.094, H9 1.092, N15 1.445

Double bonds: C5=O11, C13=O14
Aromatic bonds: C1:C6, C1:C21, C4:C6, C4:C20, C20:C26, C21:C26

SMILES: Cc1ccc(C(=O)CCC(=O)CN)cc1

Atoms in the order of the SMILES: C27, C4, C6, C1, C21, C13, O14, C2, C18, C5, O11, C30, N15, C26, C20